Geometry (computed, isolated molecules, Å, at the energy minimum):

19
C8H7F2NO
H -1.65 -1.42 2.41
C -1.90 -1.89 0.33
C -0.63 -0.01 1.16
N 2.86 0.76 -0.12
H -0.59 -0.09 -2.24
H 2.21 1.46 -1.87
O 2.43 0.52 1.18
C -0.81 -0.39 -1.22
F 0.51 2.42 0.61
C -0.33 0.36 -0.15
H -2.51 -2.75 0.51
C 1.94 1.25 -0.84
F -0.02 2.25 -1.49
H 3.22 0.15 1.59
C -1.60 -1.52 -0.98
H -1.98 -2.10 -1.81
C -1.42 -1.13 1.39
H -0.24 0.57 1.98
C 0.52 1.57 -0.44
SMILES: O/N=C\C(F)(F)c1ccccc1

46
C14H24F3N3O2
O 2.12 -1.94 3.43
H -3.78 -1.46 -3.03
H -1.99 -3.40 -2.63
C -2.88 -1.45 -2.40
H 0.38 2.77 -0.40
N 1.84 -1.13 2.31
C -3.04 -0.38 -1.32
H 2.40 4.45 -0.83
H -1.87 -4.12 -0.36
C -1.71 0.08 -0.71
H 1.43 4.01 2.04
F 1.53 -2.20 -0.66
H -3.72 -0.72 -0.54
O 2.80 1.88 -0.04
H -0.10 -1.38 2.92
H 4.38 3.13 -0.21
C -2.06 -3.06 -0.50
C 0.59 -0.94 2.20
H -0.46 0.75 1.54
C -2.63 -2.88 -1.91
H -2.06 -1.14 -3.06
C 0.04 -0.10 1.07
C 1.62 1.68 0.71
F 0.16 -1.77 -2.26
H 3.77 2.95 1.45
H -2.81 -2.78 0.23
N 0.66 2.75 0.58
N 1.05 0.47 0.20
C -1.09 -0.85 0.33
C 2.58 4.28 0.23
C 3.47 3.06 0.40
C -0.78 -2.30 -0.12
H -3.51 0.49 -1.78
H -1.88 1.04 -0.20
H -0.99 0.28 -1.50
H 1.81 -0.19 0.05
H 1.90 1.63 1.78
H -1.86 -1.01 1.10
H 3.07 -2.02 3.38
F 0.37 -3.78 -1.53
H -0.37 -2.81 0.76
C 1.26 4.03 0.96
H 3.09 5.16 0.63
H 0.54 4.82 0.76
H -3.58 -3.43 -1.91
C 0.31 -2.49 -1.15
SMILES: O/N=C/[C@@H](N[C@@H]1NCCCO1)[C@H]1CCCCC[C@H]1C(F)(F)F

46
C14H24F3N3O2
C 0.22 0.35 0.55
O 0.64 2.09 3.71
C 2.11 -3.12 1.78
H -1.69 -0.74 -3.38
H 3.00 -3.38 1.21
H -1.02 -3.31 1.13
C 0.09 1.22 1.76
H 1.87 -4.97 2.85
H -2.52 2.60 -1.65
C -2.04 1.36 -3.37
H -0.42 4.14 -2.15
F 2.28 2.27 0.06
N -0.71 -2.89 2.00
H -2.36 3.46 -3.16
H -1.43 1.16 -0.45
H -1.39 1.47 -4.25
H -0.87 1.71 1.96
C 0.19 -1.82 1.66
C 0.14 2.44 -0.98
C -1.92 2.66 -2.56
H 1.45 2.14 4.22
H 1.09 -4.92 1.27
F 1.99 3.85 -1.37
H 1.27 0.09 0.40
N -0.49 -0.91 0.78
H -3.06 1.28 -3.75
F 2.19 1.81 -2.04
H 2.43 -2.58 2.68
C -0.01 -3.89 2.81
H 0.45 0.40 -2.62
O 1.35 -2.25 0.96
C 1.30 -4.34 2.17
H 0.53 -1.36 2.60
C -0.48 3.06 -2.25
C -0.37 1.02 -0.70
C -0.34 0.09 -1.93
H -2.46 -0.17 -1.92
N 1.04 1.31 2.60
H -0.10 -0.91 -1.59
H -0.12 3.07 -0.12
H -1.42 -0.74 1.16
C 1.65 2.58 -1.08
H 0.19 -3.44 3.78
C -1.69 0.07 -2.65
H 0.14 2.80 -3.11
H -0.68 -4.73 2.97
SMILES: O/N=C/[C@@H](N[C@H]1NCCCO1)[C@@H]1CCCCC[C@@H]1C(F)(F)F

46
C14H24F3N3O2
H -0.10 1.25 -2.96
C 0.51 0.96 -0.35
C 1.32 -0.06 4.60
C -1.10 -0.51 -3.66
H -2.16 -2.78 -0.26
H -3.64 -2.32 -2.13
H 1.72 1.57 1.89
H 0.39 1.76 5.30
H -1.18 0.11 -4.55
H -0.50 -1.19 0.48
H -3.14 -1.00 -4.00
H 0.08 3.00 -1.17
F 1.65 -1.83 -0.80
H -2.74 -1.13 -0.27
O 1.05 -0.33 2.22
F 0.34 -2.70 -2.26
H -0.67 -1.46 -3.99
H 1.85 2.00 4.35
C -0.65 -1.28 -0.60
H -0.18 2.49 3.10
C 1.93 -0.56 3.30
C -2.59 -2.02 -2.22
N 0.09 1.53 3.25
N 2.08 2.52 -1.24
H -1.45 0.62 -1.08
C -2.51 -0.80 -3.14
C 0.76 1.05 2.07
H 2.11 -1.63 3.32
H -2.93 0.08 -2.65
H 3.15 3.87 -1.95
C 0.40 -2.29 -0.99
H -2.07 -2.85 -2.69
C -0.13 0.19 -2.69
O 2.21 3.81 -1.79
H -0.96 0.77 1.11
N -0.09 1.26 0.95
H 2.03 -0.18 5.42
H 0.43 -0.65 4.83
C -0.48 0.13 -1.20
C -2.08 -1.83 -0.79
H 0.89 -0.17 -2.85
C 0.86 2.27 -0.99
C 0.94 1.40 4.44
H 2.88 -0.05 3.11
F 0.29 -3.40 -0.23
H 1.43 0.39 -0.23
SMILES: O/N=C/[C@@H](N[C@H]1NCCCO1)[C@H]1CCCCC[C@H]1C(F)(F)F

43
C16H23NO2S
C 0.62 2.55 -3.26
H 3.13 1.53 -1.89
H -1.30 0.82 -1.60
C -0.97 -1.69 1.61
H 1.93 -1.48 -2.79
H -2.53 0.32 0.45
C -1.61 0.29 2.99
H -0.98 -0.81 -1.09
C -0.82 0.23 -0.83
H 0.98 3.17 -2.44
H 1.21 -0.13 -0.14
H 0.87 1.55 -0.56
H -1.37 1.34 3.17
H -2.69 0.25 2.81
C 0.68 0.51 -0.85
O 4.92 -0.00 -2.32
C 1.31 0.26 -2.23
N 3.59 -0.41 -2.43
C -0.36 2.09 -5.30
C 0.71 1.19 -3.27
C -2.02 -1.79 4.52
H -2.27 -2.03 5.55
H -0.16 4.12 -4.60
H 0.87 -2.17 2.58
C -1.47 0.55 0.51
H -1.40 1.63 0.69
S 0.04 0.53 -4.71
H -1.00 0.07 5.11
C -0.58 -1.85 4.11
O 1.07 -1.08 -2.60
C -0.20 -2.36 2.74
H 0.17 0.09 1.83
C -1.27 -0.51 4.24
C 2.79 0.54 -2.16
H -0.33 -3.45 2.70
H -2.77 -2.08 3.80
H 5.41 -0.80 -2.56
H -2.02 -2.00 1.62
C 0.00 3.07 -4.42
H 0.12 -2.10 4.89
C -0.89 -0.17 1.73
H -0.86 2.19 -6.25
H -0.55 -2.02 0.65
SMILES: O/N=C/[C@@](O)(CCC[C@@H]1CC[C@@H]2C[C@@H]2C1)c1cccs1